**Geometry and vibrations (calculated, gas phase, Å, at the energy minimum)**

**O=C(c1nn[nH]n1)[C@H]1C[C@H]1/C=C/N=N/c1ncccn1, C11H10N8O**

Vibrational wavenumbers, cm⁻¹: 14, 23, 36, 42, 55, 74, 131, 143, 157, 196, 213, 234, 259, 294, 312, 353, 406, 419, 477, 480, 500, 536, 592, 635, 641, 685, 703, 741, 744, 801, 813, 827, 834, 869, 882, 907, 919, 984, 992, 1002, 1006, 1009, 1013, 1048, 1074, 1094, 1097, 1110, 1115, 1126, 1135, 1155, 1204, 1212, 1218, 1235, 1269, 1272, 1303, 1308, 1314, 1340, 1404, 1420, 1440, 1470, 1474, 1488, 1526, 1535, 1613, 1618, 1693, 1754, 3150, 3151, 3175, 3179, 3183, 3193, 3215, 3224, 3251, 3649
Zero-point energy: 137.8 kcal/mol
Entropy at 298.15 K (vibrations below 60 cm^-1 counted as 60): 559.1 J/(mol K)
Rotational constants (GHz): 0.655, 0.120, 0.110

30
C11H10N8O
H 0.993 -1.883 -5.709
N 1.429 -0.924 -3.944
C 0.590 -0.865 0.878
C 1.709 0.262 -3.414
C 1.210 -0.923 -5.259
H 1.066 0.226 -7.082
C 1.566 1.408 -5.345
H 1.743 -0.493 2.668
H -0.097 -0.134 4.190
H -0.300 -1.325 0.469
N -2.743 2.565 4.325
H 2.362 0.222 0.345
N -3.578 1.166 2.804
N 2.002 0.317 -2.017
C 0.261 -2.062 3.125
H 1.628 2.356 -5.863
H 0.857 -2.452 3.935
C -0.351 -0.707 3.312
C 1.448 -0.273 0.036
C -1.699 -0.464 2.754
C 0.813 -0.925 2.325
N 1.818 1.432 -4.036
N 1.149 -0.294 -1.333
N -3.737 2.267 3.504
H -0.348 -2.774 2.587
H -4.554 2.849 3.423
N -1.868 1.610 4.165
C 1.253 0.236 -6.019
C -2.387 0.766 3.238
O -2.236 -1.183 1.940

**O=C(c1nn[nH]n1)[C@H]1C[C@H]1/C=C\N=N/c1ncccn1, C11H10N8O**

Vibrational wavenumbers, cm⁻¹: 26, 35, 42, 66, 74, 86, 96, 136, 160, 194, 231, 236, 266, 321, 348, 386, 399, 420, 483, 505, 525, 596, 612, 635, 666, 688, 709, 727, 735, 777, 811, 817, 822, 838, 845, 892, 894, 958, 967, 1005, 1009, 1013, 1022, 1030, 1055, 1085, 1094, 1098, 1105, 1111, 1116, 1123, 1173, 1210, 1213, 1218, 1252, 1272, 1285, 1302, 1342, 1361, 1404, 1436, 1437, 1468, 1484, 1497, 1518, 1558, 1612, 1616, 1670, 1756, 3148, 3163, 3183, 3186, 3188, 3194, 3207, 3226, 3246, 3654
Zero-point energy: 137.8 kcal/mol
Entropy at 298.15 K (vibrations below 60 cm^-1 counted as 60): 548.9 J/(mol K)
Rotational constants (GHz): 0.525, 0.308, 0.235

30
C11H10N8O
H 3.948 1.549 -2.349
H -4.442 -1.880 1.029
H -1.539 1.256 -1.336
N -1.490 -0.286 1.174
N -0.315 2.236 0.143
N 0.836 -2.526 0.655
H 2.796 0.364 -3.139
C -4.144 0.253 0.900
C -0.524 1.522 -1.065
N 1.259 -1.499 2.431
N 0.614 -2.545 1.939
N -3.283 1.275 0.906
H 0.339 0.646 -2.745
H 1.229 -1.261 3.408
C 2.770 0.312 -0.950
N 1.899 -0.777 1.541
C -2.007 0.931 1.029
H 2.067 2.401 -0.897
C 1.619 -1.444 0.425
H -5.189 0.510 0.787
H 3.390 0.537 -0.096
N -1.062 2.010 1.120
H -1.964 -2.283 1.285
C 3.052 0.953 -2.270
C -2.373 -1.287 1.174
C 0.522 1.211 -1.840
O 1.749 -1.613 -1.912
C 1.919 1.489 -1.458
C 2.058 -0.989 -0.921
C -3.736 -1.066 1.032